Enthalpies of homolysis (calculated, isolated molecules, 298.15 K, some bonds left out, ±0.6 kcal/mol)

**CN(COCc1ccnnc1)C(O)n1nnc([N+](=O)[O-])n1**

bond: radicals formed, enthalpy of homolysis (kcal/mol)
O-H: CN(COCc1ccnnc1)C([O])n1nnc([N+](=O)[O-])n1 + [H], 112.5
C-H: CN(COCc1[c]cnnc1)C(O)n1nnc([N+](=O)[O-])n1 + [H], 112.0
C-H: CN(COCc1c[c]nnc1)C(O)n1nnc([N+](=O)[O-])n1 + [H], 109.1
C-H: CN(COCc1[c]nncc1)C(O)n1nnc([N+](=O)[O-])n1 + [H], 107.9
C-N: CN([CH]O)COCc1ccnnc1 + O=[N+]([O-])C1=N[N]N=N1, 105.4
C-C: [CH2]OCN(C)C(O)n1nnc([N+](=O)[O-])n1 + [c]1ccnnc1, 99.8
C-H: CN([CH]OCc1ccnnc1)C(O)n1nnc([N+](=O)[O-])n1 + [H], 97.1
C-H: [CH2]N(COCc1ccnnc1)C(O)n1nnc([N+](=O)[O-])n1 + [H], 95.9
C-H: CN(COCc1ccnnc1)[C](O)n1nnc([N+](=O)[O-])n1 + [H], 94.6
C-O: CN([CH]n1nnc([N+](=O)[O-])n1)COCc1ccnnc1 + [OH], 90.3
C-N: [CH3] + O=[N+]([O-])c1nnn(C(O)[N]COCc2ccnnc2)n1, 86.5
C-N: C[N]C(O)n1nnc([N+](=O)[O-])n1 + [CH2]OCc1ccnnc1, 85.8
C-O: [CH2]N(C)C(O)n1nnc([N+](=O)[O-])n1 + [O]Cc1ccnnc1, 85.4
C-H: CN(CO[CH]c1ccnnc1)C(O)n1nnc([N+](=O)[O-])n1 + [H], 83.2
C-N: C[N]COCc1ccnnc1 + O=[N+]([O-])c1nnn([CH]O)n1, 79.5
C-O: CN(C[O])C(O)n1nnc([N+](=O)[O-])n1 + [CH2]c1ccnnc1, 75.2

**Nc1cccc(CC[N+](=O)[O-])c1**

C-H: Nc1[c]c(CC[N+](=O)[O-])ccc1 + [H], 113.7
C-H: Nc1cc[c]c(CC[N+](=O)[O-])c1 + [H], 113.6
C-H: Nc1[c]ccc(CC[N+](=O)[O-])c1 + [H], 113.6
C-H: Nc1c[c]cc(CC[N+](=O)[O-])c1 + [H], 112.6
C-N: [NH2] + O=[N+]([O-])CCc1c[c]ccc1, 104.9
C-C: Nc1c[c]ccc1 + [CH2]C[N+](=O)[O-], 104.7
C-H: Nc1cccc(C[CH][N+](=O)[O-])c1 + [H], 97.0
N-H: [NH]c1cccc(CC[N+](=O)[O-])c1 + [H], 91.7
C-H: Nc1cccc([CH]C[N+](=O)[O-])c1 + [H], 89.2
C-C: [CH2]c1cccc(N)c1 + [CH2][N+](=O)[O-], 79.5
C-N: [CH2]Cc1cccc(N)c1 + O=[N+][O-], 63.2

**OCCNNc1scc(O)c1CNO**

C-H: OCCNNc1s[c]c(O)c1CNO + [H], 114.6
C-O: OCCNNc1sc[c]c1CNO + [OH], 112.5
C-C: OCCNNc1[c]c(O)cs1 + [CH2]NO, 108.6
O-H: [O]CCNNc1scc(O)c1CNO + [H], 106.2
C-O: [OH] + [CH2]CNNc1scc(O)c1CNO, 99.2
C-H: OC[CH]NNc1scc(O)c1CNO + [H], 97.2
C-H: O[CH]CNNc1scc(O)c1CNO + [H], 94.7
C-H: OCCNNc1scc(O)c1[CH]NO + [H], 88.6
C-C: [CH2]O + [CH2]NNc1scc(O)c1CNO, 85.7
C-N: [NH]NCCO + ONCc1[c]scc1O, 85.6
N-H: OCCNNc1scc(O)c1C[N]O + [H], 85.0
O-H: [O]c1csc(NNCCO)c1CNO + [H], 81.0
N-H: OCC[N]Nc1scc(O)c1CNO + [H], 80.3
O-H: [O]NCc1c(O)csc1NNCCO + [H], 77.0
N-H: OCCN[N]c1scc(O)c1CNO + [H], 70.8
C-N: [CH2]CO + [NH]Nc1scc(O)c1CNO, 70.0
N-O: [NH]Cc1c(O)csc1NNCCO + [OH], 65.8
C-N: [CH2]c1c(O)csc1NNCCO + [NH]O, 65.1
N-N: [NH]CCO + [NH]c1scc(O)c1CNO, 42.6

**C=CCNc1cccc(C2CC2)c1**

C-H: C=CCNc1cc[c]c(C2CC2)c1 + [H], 113.1
C-H: C=CCNc1[c]ccc(C2CC2)c1 + [H], 112.9
C-H: C=CCNc1c[c]cc(C2CC2)c1 + [H], 112.2
C-C: C=CCNc1c[c]ccc1 + [CH]1CC1, 112.1
C-H: C=CCNc1[c]c(C2CC2)ccc1 + [H], 111.9
C-H: [CH]=CCNc1cccc(C2CC2)c1 + [H], 111.8
C-H: C=[C]CNc1cccc(C2CC2)c1 + [H], 108.9
C-H: C=CCNc1cccc(C2[CH]C2)c1 + [H], 108.1
C-N: C=CC[NH] + [c]1cccc(C2CC2)c1, 100.6
C-H: C=CCNc1cccc([C]2CC2)c1 + [H], 97.6
C-C: [CH]=C + [CH2]Nc1cccc(C2CC2)c1, 91.2
N-H: C=CC[N]c1cccc(C2CC2)c1 + [H], 88.7
C-H: C=C[CH]Nc1cccc(C2CC2)c1 + [H], 77.8
C-N: [CH2]C=C + [NH]c1cccc(C2CC2)c1, 58.1

**O=C1C=CC=CC1Cl**

C-H: O=C1[C]=CC=CC1Cl + [H], 114.3
C-H: O=C1C=C[C]=CC1Cl + [H], 112.7
C-H: O=C1C=CC=[C]C1Cl + [H], 111.8
C-H: O=C1C=[C]C=CC1Cl + [H], 110.8
C-H: O=C1C=CC=C[C]1Cl + [H], 65.6
C-Cl: O=C1[CH]C=CC=C1 + [Cl], 49.1

**CCC(N)C(=O)OCC(N)=O**

N-H: CCC(N)C(=O)OCC([NH])=O + [H], 112.5
N-H: CCC([NH])C(=O)OCC(N)=O + [H], 101.0
C-H: [CH2]CC(N)C(=O)OCC(N)=O + [H], 100.7
C-N: CCC(N)C(=O)OC[C]=O + [NH2], 99.5
C-H: C[CH]C(N)C(=O)OCC(N)=O + [H], 99.0
C-O: CCC(N)[C]=O + NC(=O)C[O], 97.1
C-H: CCC(N)C(=O)O[CH]C(N)=O + [H], 92.8
C-C: [CH3] + [CH2]C(N)C(=O)OCC(N)=O, 89.8
C-C: CC[CH]N + NC(=O)CO[C]=O, 87.4
C-C: [CH2]OC(=O)C(N)CC + N[C]=O, 85.6
C-N: CC[CH]C(=O)OCC(N)=O + [NH2], 80.1
C-H: CC[C](N)C(=O)OCC(N)=O + [H], 78.0
C-C: [CH2]C + N[CH]C(=O)OCC(N)=O, 69.4